Proton affinities, computed (isolated molecules, 298.15 K, machine-learned potential, ±0.5 kcal/mol)

COC(=O)COC(=O)CC(F)(F)F

| ion formed | atom | proton affinity (kcal/mol) |
| --- | --- | --- |
| COC(=[OH+])COC(=O)CC(F)(F)F | O | 197.2 |

COC(=O)COC(=O)CCN

| ion formed | atom | proton affinity (kcal/mol) |
| --- | --- | --- |
| COC(=O)COC(=O)CC[NH3+] | N | 231.0 |

COC(=O)COC(=O)CF

| ion formed | atom | proton affinity (kcal/mol) |
| --- | --- | --- |
| COC(=[OH+])COC(=O)CF | O | 198.3 |
| COC(=O)COC(=[OH+])CF | O | 195.1 |

COC(=O)COC(=O)CN(C)C

| ion formed | atom | proton affinity (kcal/mol) |
| --- | --- | --- |
| COC(=O)COC(=O)C[NH+](C)C | N | 233.6 |

COC(=O)COC(=O)CNC(C)=O

| ion formed | atom | proton affinity (kcal/mol) |
| --- | --- | --- |
| COC(=O)COC(=O)CNC(C)=[OH+] | O | 218.4 |
| COC(=[OH+])COC(=O)CNC(C)=O | O | 217.6 |

COC(=O)COC(=O)CO

| ion formed | atom | proton affinity (kcal/mol) |
| --- | --- | --- |
| COC(=O)COC(=[OH+])CO | O | 200.5 |
| COC(=[OH+])COC(=O)CO | O | 198.8 |
| COC(=O)C[OH+]C(=O)CO | O | 185.3 |
| C[OH+]C(=O)COC(=O)CO | O | 182.8 |

COC(=O)COC(=O)COC(C)=O

| ion formed | atom | proton affinity (kcal/mol) |
| --- | --- | --- |
| COC(=[OH+])COC(=O)COC(C)=O | O | 209.8 |
| COC(=O)COC(=O)COC(C)=[OH+] | O | 207.4 |
| COC(=O)COC(=[OH+])COC(C)=O | O | 205.5 |
| C[OH+]C(=O)COC(=O)COC(C)=O | O | 194.1 |
| COC(=O)COC(=O)C[OH+]C(C)=O | O | 187.6 |

COC(=O)COC(=O)COO

| ion formed | atom | proton affinity (kcal/mol) |
| --- | --- | --- |
| COC(=[OH+])COC(=O)COO | O | 202.1 |
| COC(=O)COC(=[OH+])COO | O | 199.8 |
| COC(=O)C[OH+]C(=O)COO | O | 185.5 |

COC(=O)COC(=O)COP(=O)(O)O

| ion formed | atom | proton affinity (kcal/mol) |
| --- | --- | --- |
| COC(=O)COC(=O)COP(O)(O)=[OH+] | O | 217.2 |
| COC(=[OH+])COC(=O)COP(=O)(O)O | O | 211.9 |
| COC(=O)COC(=O)COP(=O)(O)[OH2+] | O | 187.4 |
| COC(=O)COC(=O)C[OH+]P(=O)(O)O | O | 185.8 |

COC(=O)COC(=O)CO[N+](=O)[O-]

| ion formed | atom | proton affinity (kcal/mol) |
| --- | --- | --- |
| COC(=[OH+])COC(=O)CO[N+](=O)[O-] | O | 196.7 |
| COC(=O)COC(=[OH+])CO[N+](=O)[O-] | O | 191.4 |

COC(=O)COC(=O)CS

| ion formed | atom | proton affinity (kcal/mol) |
| --- | --- | --- |
| COC(=O)COC(=[OH+])CS | O | 202.9 |
| COC(=[OH+])COC(=O)CS | O | 202.1 |
| COC(=O)COC(=O)C[SH2+] | S | 192.3 |
| COC(=O)C[OH+]C(=O)CS | O | 186.4 |

COC(=O)COC(=O)CSC

| ion formed | atom | proton affinity (kcal/mol) |
| --- | --- | --- |
| COC(=[OH+])COC(=O)CSC | O | 206.3 |
| COC(=O)COC(=[OH+])CSC | O | 205.2 |
| COC(=O)COC(=O)C[SH+]C | S | 202.9 |
| COC(=O)C[OH+]C(=O)CSC | O | 189.0 |